## Conformers, calculated (gas phase, atoms numbered as in the SMILES, hydrogens last, from a machine-learned potential, ±0.1 kcal/mol)

### CC(C)(CO)CC(=O)O

conformer,shape,energy above the lowest (kcal/mol)
1,C1-C2-C4-O5 -69°; C2-C4-O5-H18 -82°; C1-C2-C6-C7 170°; C2-C6-C7-O8 -77°; C6-C7-O9-H21 -179°; hydrogen bond O5-H···O8 2.14 Å,0.00
2,C1-C2-C4-O5 175°; C2-C4-O5-H18 -82°; C1-C2-C6-C7 -66°; C2-C6-C7-O8 88°; C6-C7-O9-H21 178°,1.08
3,C1-C2-C4-O5 176°; C2-C4-O5-H18 -173°; C1-C2-C6-C7 -63°; C2-C6-C7-O8 2°; C6-C7-O9-H21 -180°,2.07
4,C1-C2-C4-O5 179°; C2-C4-O5-H18 73°; C1-C2-C6-C7 63°; C2-C6-C7-O8 1°; C6-C7-O9-H21 180°,2.51
5,C1-C2-C4-O5 -177°; C2-C4-O5-H18 -75°; C1-C2-C6-C7 60°; C2-C6-C7-O8 3°; C6-C7-O9-H21 -179°,2.57

### CC(C)(CO)CC(F)(F)F

conformer,shape,energy above the lowest (kcal/mol)
1,C1-C2-C4-O5 179°; C2-C4-O5-H19 -89°; C1-C2-C6-C7 -69°; C2-C6-C7-F8 56°,0.00
2,C1-C2-C4-O5 180°; C2-C4-O5-H19 177°; C1-C2-C6-C7 59°; C2-C6-C7-F8 -63°,0.94
3,C1-C2-C4-O5 62°; C2-C4-O5-H19 -77°; C1-C2-C6-C7 165°; C2-C6-C7-F8 -70°,0.97
4,C1-C2-C4-O5 -64°; C2-C4-O5-H19 175°; C1-C2-C6-C7 -66°; C2-C6-C7-F8 57°,1.63
5,C1-C2-C4-O5 -61°; C2-C4-O5-H19 178°; C1-C2-C6-C7 62°; C2-C6-C7-F8 61°,1.88

### CC(C)(CO)CCN

conformer,shape,energy above the lowest (kcal/mol)
1,C1-C2-C4-O5 171°; C2-C4-O5-H17 68°; C1-C2-C6-C7 -177°; C2-C6-C7-N8 -78°; C6-C7-N8-H22 -62°; hydrogen bond O5-H···N8 1.85 Å,0.00
2,C1-C2-C4-O5 66°; C2-C4-O5-H17 79°; C1-C2-C6-C7 -167°; C2-C6-C7-N8 86°; C6-C7-N8-H22 -168°; hydrogen bond O5-H···N8 1.96 Å,0.24
3,C1-C2-C4-O5 176°; C2-C4-O5-H17 176°; C1-C2-C6-C7 -64°; C2-C6-C7-N8 179°; C6-C7-N8-H22 -57°,4.13
4,C1-C2-C4-O5 -175°; C2-C4-O5-H17 -69°; C1-C2-C6-C7 64°; C2-C6-C7-N8 -177°; C6-C7-N8-H22 -63°,4.23
5,C1-C2-C4-O5 173°; C2-C4-O5-H17 70°; C1-C2-C6-C7 -50°; C2-C6-C7-N8 -61°; C6-C7-N8-H22 -50°,4.35

### CC(C)(CO)CCO

conformer,shape,energy above the lowest (kcal/mol)
1,C1-C2-C4-O5 -176°; C2-C4-O5-H17 78°; C1-C2-C6-C7 70°; C2-C6-C7-O8 79°; C6-C7-O8-H22 -176°; hydrogen bond O5-H···O8 1.99 Å,0.00
2,C1-C2-C4-O5 -169°; C2-C4-O5-H17 -72°; C1-C2-C6-C7 -180°; C2-C6-C7-O8 74°; C6-C7-O8-H22 63°; hydrogen bond O5-H···O8 1.85 Å,0.48
3,C1-C2-C4-O5 50°; C2-C4-O5-H17 -180°; C1-C2-C6-C7 -83°; C2-C6-C7-O8 59°; C6-C7-O8-H22 -77°; hydrogen bond O8-H···O5 1.99 Å,2.18
4,C1-C2-C4-O5 46°; C2-C4-O5-H17 30°; C1-C2-C6-C7 -86°; C2-C6-C7-O8 58°; C6-C7-O8-H22 171°; hydrogen bond O5-H···O8 1.93 Å,2.84
5,C1-C2-C4-O5 -162°; C2-C4-O5-H17 -38°; C1-C2-C6-C7 -155°; C2-C6-C7-O8 -56°; C6-C7-O8-H22 -56°; hydrogen bond O5-H···O8 1.92 Å,3.06

### CC(C)(CO)CCl

conformer,shape,energy above the lowest (kcal/mol)
1,C1-C2-C4-O5 -179°; C2-C4-O5-H16 -169°; C1-C2-C6-Cl7 -59°,0.00
2,C1-C2-C4-O5 180°; C2-C4-O5-H16 -77°; C1-C2-C6-Cl7 57°,0.68
3,C1-C2-C4-O5 -61°; C2-C4-O5-H16 177°; C1-C2-C6-Cl7 -62°,0.82
4,C1-C2-C4-O5 -60°; C2-C4-O5-H16 -71°; C1-C2-C6-Cl7 62°,1.62
5,C1-C2-C4-O5 -60°; C2-C4-O5-H16 -179°; C1-C2-C6-Cl7 62°,1.78

### CC(C)(CO)CF

conformer,shape,energy above the lowest (kcal/mol)
1,C1-C2-C4-O5 172°; C2-C4-O5-H16 52°; C1-C2-C6-F7 177°,0.00
2,C1-C2-C4-O5 -58°; C2-C4-O5-H16 -171°; C1-C2-C6-F7 -178°,0.02
3,C1-C2-C4-O5 179°; C2-C4-O5-H16 72°; C1-C2-C6-F7 62°,0.72
4,C1-C2-C4-O5 -60°; C2-C4-O5-H16 -69°; C1-C2-C6-F7 61°,1.69
5,C1-C2-C4-O5 -56°; C2-C4-O5-H16 180°; C1-C2-C6-F7 52°,3.60